## Calculated bond strengths of C#Cn1cncc1CN (gas phase, 298.15 K, from a machine-learned potential, ±2 kJ/mol)

bond: radicals formed | bond dissociation enthalpy (kJ/mol)
- C-H: [C]#Cn1cncc1CN + hydrogen atom, [H] | 525.4
- C-H: C#Cn1cn[c]c1CN + hydrogen atom, [H] | 492.6
- C-H: C#Cn1[c]ncc1CN + hydrogen atom, [H] | 491.9
- C-N: [C]#C + NCC1=CN=C[N]1 | 449.5
- C-C: C#Cn1[c]cnc1 + [CH2]N | 444.7
- N-H: C#Cn1cncc1C[NH] + hydrogen atom, [H] | 426.5
- C-H: C#Cn1cncc1[CH]N + hydrogen atom, [H] | 340.4
- C-N: C#Cn1cncc1[CH2] + amino radical, [NH2] | 299.4